## Electron affinities of radicals, calculated (isolated molecules, 298.15 K, ±1.8 kJ/mol)

radical: anion; electron affinity (kJ/mol)
C=CC=C[CH]C#N: C=CC=C[CH-]C#N; 182.7
C=CC=C[CH]C(=O)O: C=CC=C[CH-]C(=O)O; 189.9
C=CC=CCC([O])=O: C=CC=CCC(=O)[O-]; 344.9
C=CC=CCC[O]: C=CC=CCC[O-]; 197.8
C=CC=C[NH]: C=CC=C[NH-]; 138.2